**Geometry and vibrations (calculated, gas phase, Å, at the energy minimum)**

CC(=O)C/C=C\NC(C)=O, C7H11NO2

21
C7H11NO2
H 0.6879 -1.2612 1.5318
C -1.3815 2.9789 0.9436
C 1.6434 -0.5858 -0.2728
N 0.1765 1.2362 0.2912
H -0.3917 -3.8669 -0.7834
H 2.5222 -0.9003 -0.8145
H -1.8330 3.7805 0.3668
C -0.5505 -2.8812 -1.2228
C 0.8688 -1.6141 0.5151
C -0.0817 2.5871 0.2903
H -1.1661 3.3607 1.9404
H -1.5169 -2.8490 -1.7151
O -1.4426 -1.1729 0.1776
H 1.8934 1.4409 -0.8523
C -0.4784 -1.8429 -0.1408
H 1.4292 -2.5460 0.5624
H 0.2488 -2.7160 -1.9451
C 1.3012 0.7079 -0.3255
H -2.0750 2.1452 1.0289
H -0.5457 0.6014 0.6019
O 0.6916 3.3976 -0.1777

Harmonic vibrations (cm^-1): 39, 44, 80, 86, 122, 136, 168, 187, 269, 371, 417, 475, 527, 572, 600, 626, 653, 695, 740, 821, 898, 962, 982, 983, 1014, 1050, 1060, 1064, 1151, 1195, 1260, 1268, 1300, 1320, 1396, 1403, 1410, 1469, 1480, 1484, 1489, 1498, 1552, 1708, 1754, 1770, 3044, 3050, 3057, 3114, 3117, 3135, 3160, 3168, 3205, 3228, 3543
Zero-point energy: 457 kJ/mol
Entropy at 298.15 K (vibrations below 60 cm^-1 counted as 60): 445.5 J/(mol K)
Rotational constants (GHz): 2.552, 0.716, 0.608

CC(=O)C/C=C/N[N+](=O)[O-], C5H8N2O3

18
C5H8N2O3
N 0.3747 -2.1697 -1.6827
H -0.1662 -1.9169 -2.4943
H 0.7658 0.4691 1.3018
C 0.2554 0.0240 -0.7318
O 0.6187 -3.9301 -0.3511
H -1.4891 3.3946 1.9451
H 0.2872 3.2287 1.9788
C -0.6608 2.6942 1.9185
O -0.2223 -4.1737 -2.3472
H 0.9370 -1.7271 0.2727
O -1.6657 1.9166 -0.0970
H 1.3107 1.6669 0.1553
H -0.1616 0.4206 -1.6488
N 0.2373 -3.5153 -1.4290
C -0.7235 1.8706 0.6600
H -0.7135 2.0333 2.7845
C 0.5340 -1.2730 -0.6185
C 0.4819 0.9872 0.3837

Harmonic vibrations (cm^-1): 31, 40, 65, 79, 109, 148, 192, 294, 319, 373, 461, 472, 541, 608, 622, 761, 775, 787, 854, 856, 964, 970, 1027, 1042, 1137, 1177, 1208, 1237, 1297, 1316, 1358, 1370, 1400, 1440, 1462, 1475, 1487, 1658, 1735, 1781, 3012, 3044, 3076, 3114, 3166, 3179, 3236, 3615
Zero-point energy: 361 kJ/mol
Entropy at 298.15 K (vibrations below 60 cm^-1 counted as 60): 439.5 J/(mol K)
Rotational constants (GHz): 4.150, 0.447, 0.428